Computed bonds broken and formed (isolated molecules, 298.15 K, bond dissociation enthalpies in kJ/mol, from a machine-learned potential, ±2 kJ/mol)

CC(C)c1ccc2cccc(S)c2c1 + chlorine (ClCl) → Sc1cccc2ccc(Cl)cc12 + CC(C)Cl
Broken: C-C in CC(C)c1ccc2cccc(S)c2c1 423.4, Cl-Cl in chlorine (ClCl) 242.0
Formed: C-Cl in Sc1cccc2ccc(Cl)cc12 405.0, C-Cl in CC(C)Cl 356.8
ΔH = 665.4 - 761.8 = -96.4 kJ/mol

O=[N+]([O-])CC=CC[N+](=O)[O-] + hydrogen chloride (Cl) → O=[N+]([O-])CCl + C=CC[N+](=O)[O-]
Broken: C-C in O=[N+]([O-])CC=CC[N+](=O)[O-] 420.5, Cl-H in hydrogen chloride (Cl) 431.1
Formed: C-Cl in O=[N+]([O-])CCl 322.9, C-H in C=CC[N+](=O)[O-] 467.7
ΔH = 851.6 - 790.6 = 61.0 kJ/mol